**Calculated enthalpies of homolysis (gas phase, 298.15 K, some bonds left out, from a machine-learned potential, ±0.5 kcal/mol)**

CS(=O)(=O)c1ccns1

bond	radicals formed	enthalpy of homolysis (kcal/mol)
C-S	methyl radical, [CH3] + O=[S](=O)c1ccns1	73.2
C-S	C[S](=O)=O + [c]1ccns1	83.1
C-H	[CH2]S(=O)(=O)c1ccns1 + hydrogen atom, [H]	104.3
C-H	CS(=O)(=O)c1c[c]ns1 + hydrogen atom, [H]	111.7
C-H	CS(=O)(=O)c1[c]cns1 + hydrogen atom, [H]	118.0

OCCC=NCCl

bond	radicals formed	enthalpy of homolysis (kcal/mol)
C-Cl	[CH2]N=CCCO + chlorine atom, [Cl]	72.0
C-N	[N]=CCCO + [CH2]Cl	74.0
C-C	[CH2]O + [CH2]C=NCCl	75.8
C-H	OCCC=N[CH]Cl + hydrogen atom, [H]	88.2
C-H	OC[CH]C=NCCl + hydrogen atom, [H]	89.5
C-C	[CH2]CO + [CH]=NCCl	94.8
C-O	hydroxyl radical, [OH] + [CH2]CC=NCCl	97.0
C-H	O[CH]CC=NCCl + hydrogen atom, [H]	97.7
C-H	OCC[C]=NCCl + hydrogen atom, [H]	98.1
O-H	[O]CCC=NCCl + hydrogen atom, [H]	107.8

C#CCOc1cccc(F)c1

bond	radicals formed	enthalpy of homolysis (kcal/mol)
C-O	C#C[CH2] + [O]c1cccc(F)c1	53.3
C-H	C#C[CH]Oc1cccc(F)c1 + hydrogen atom, [H]	86.7
C-O	C#CC[O] + Fc1c[c]ccc1	102.2
C-H	C#CCOc1c[c]cc(F)c1 + hydrogen atom, [H]	113.0
C-H	C#CCOc1[c]ccc(F)c1 + hydrogen atom, [H]	113.7
C-H	C#CCOc1[c]c(F)ccc1 + hydrogen atom, [H]	115.5
C-H	C#CCOc1cc[c]c(F)c1 + hydrogen atom, [H]	116.2
C-C	[C]#C + [CH2]Oc1cccc(F)c1	119.9
C-F	C#CCOc1c[c]ccc1 + fluorine atom, [F]	126.4
C-H	[C]#CCOc1cccc(F)c1 + hydrogen atom, [H]	133.6

O=[N+]([O-])CNS(=O)(=O)c1cccc(C(F)(F)F)c1

bond	radicals formed	enthalpy of homolysis (kcal/mol)
C-N	O=[N+][O-] + [CH2]NS(=O)(=O)c1cccc(C(F)(F)F)c1	57.0
N-S	[NH]C[N+](=O)[O-] + O=[S](=O)c1cccc(C(F)(F)F)c1	73.9
C-S	O=[N+]([O-])CN[S](=O)=O + FC(F)(F)c1c[c]ccc1	86.0
C-N	[CH2][N+](=O)[O-] + [NH]S(=O)(=O)c1cccc(C(F)(F)F)c1	90.5
C-H	O=[N+]([O-])[CH]NS(=O)(=O)c1cccc(C(F)(F)F)c1 + hydrogen atom, [H]	91.1
N-H	O=[N+]([O-])C[N]S(=O)(=O)c1cccc(C(F)(F)F)c1 + hydrogen atom, [H]	107.5
C-C	O=[N+]([O-])CNS(=O)(=O)c1c[c]ccc1 + F[C](F)F	109.6
C-H	O=[N+]([O-])CNS(=O)(=O)c1c[c]cc(C(F)(F)F)c1 + hydrogen atom, [H]	114.1
C-H	O=[N+]([O-])CNS(=O)(=O)c1cc[c]c(C(F)(F)F)c1 + hydrogen atom, [H]	114.7
C-H	O=[N+]([O-])CNS(=O)(=O)c1[c]ccc(C(F)(F)F)c1 + hydrogen atom, [H]	115.0
C-H	O=[N+]([O-])CNS(=O)(=O)c1[c]c(C(F)(F)F)ccc1 + hydrogen atom, [H]	116.1
C-F	O=[N+]([O-])CNS(=O)(=O)c1cccc([C](F)F)c1 + fluorine atom, [F]	118.3

C=C(C)C(Nc1ccccc1)C(=O)O

bond	radicals formed	enthalpy of homolysis (kcal/mol)
C-N	C=C(C)[CH]C(=O)O + [NH]c1ccccc1	56.3
C-C	C=C(C)[CH]Nc1ccccc1 + O=[C]O	71.2
C-C	C=[C]C + O=C(O)[CH]Nc1ccccc1	76.4
C-H	C=C(C)[C](Nc1ccccc1)C(=O)O + hydrogen atom, [H]	77.2
N-H	C=C(C)C([N]c1ccccc1)C(=O)O + hydrogen atom, [H]	87.8
C-H	[CH2]C(=C)C(Nc1ccccc1)C(=O)O + hydrogen atom, [H]	90.3
C-C	C=[C]C(Nc1ccccc1)C(=O)O + methyl radical, [CH3]	101.3
C-N	C=C(C)C([NH])C(=O)O + phenyl radical, [c]1ccccc1	102.4
C-O	C=C(C)C([C]=O)Nc1ccccc1 + hydroxyl radical, [OH]	110.0
C-H	[CH]=C(C)C(Nc1ccccc1)C(=O)O + hydrogen atom, [H]	111.8
C-H	C=C(C)C(Nc1c[c]ccc1)C(=O)O + hydrogen atom, [H]	112.3
C-H	C=C(C)C(Nc1[c]cccc1)C(=O)O + hydrogen atom, [H]	112.5
C-H	C=C(C)C(Nc1cc[c]cc1)C(=O)O + hydrogen atom, [H]	113.7

CC(=O)C1CCN(C(C)=O)CC1

bond	radicals formed	enthalpy of homolysis (kcal/mol)
C-C	acetyl radical, C[C]=O + CC(=O)N1CC[CH]CC1	82.1
C-C	methyl radical, [CH3] + CC(=O)N1CCC([C]=O)CC1	84.5
C-C	CC(=O)C1CCN([C]=O)CC1 + methyl radical, [CH3]	86.3
C-H	CC(=O)[C]1CCN(C(C)=O)CC1 + hydrogen atom, [H]	88.8
C-N	CC(=O)C1CC[N]CC1 + acetyl radical, C[C]=O	91.8
C-H	CC(=O)C1C[CH]N(C(C)=O)CC1 + hydrogen atom, [H]	92.6
C-H	[CH2]C(=O)C1CCN(C(C)=O)CC1 + hydrogen atom, [H]	96.5
C-H	[CH2]C(=O)N1CCC(C(C)=O)CC1 + hydrogen atom, [H]	99.1
C-H	CC(=O)C1[CH]CN(C(C)=O)CC1 + hydrogen atom, [H]	100.5

N#Cc1ccc(CCOC=O)cc1

bond	radicals formed	enthalpy of homolysis (kcal/mol)
C-C	[CH2]c1ccc(C#N)cc1 + [CH2]OC=O	77.0
C-H	N#Cc1ccc([CH]COC=O)cc1 + hydrogen atom, [H]	88.8
C-O	[CH2]Cc1ccc(C#N)cc1 + [O]C=O	92.2
C-H	N#Cc1ccc(C[CH]OC=O)cc1 + hydrogen atom, [H]	98.7
C-H	N#Cc1ccc(CCO[C]=O)cc1 + hydrogen atom, [H]	99.5
C-O	N#Cc1ccc(CC[O])cc1 + formyl radical, [CH]=O	100.0
C-C	N#Cc1cc[c]cc1 + [CH2]COC=O	104.4
C-H	N#Cc1c[c]c(CCOC=O)cc1 + hydrogen atom, [H]	113.3
C-H	N#Cc1[c]cc(CCOC=O)cc1 + hydrogen atom, [H]	114.5
C-C	[C]#N + O=COCCc1cc[c]cc1	133.9

C=CC(=O)OCC(F)(F)F

bond	radicals formed	enthalpy of homolysis (kcal/mol)
C-O	C=CC([O])=O + [CH2]C(F)(F)F	88.2
C-C	[CH2]OC(=O)C=C + F[C](F)F	96.0
C-O	C=C[C]=O + [O]CC(F)(F)F	99.6
C-H	C=CC(=O)O[CH]C(F)(F)F + hydrogen atom, [H]	99.7
C-C	vinyl radical, [CH]=C + O=[C]OCC(F)(F)F	106.5
C-H	[CH]=CC(=O)OCC(F)(F)F + hydrogen atom, [H]	112.5
C-H	C=[C]C(=O)OCC(F)(F)F + hydrogen atom, [H]	112.9
C-F	C=CC(=O)OC[C](F)F + fluorine atom, [F]	126.9